Geometry and vibrations, calculated (isolated molecules, Å, at the energy minimum):

CC/C=C\C=N\c1cccs1, C9H11NS

22
C9H11NS
C 0.247 -0.583 -0.115
C 2.412 0.599 -2.715
C -1.604 -0.771 2.358
H 2.660 3.881 -2.048
H -1.323 -1.037 3.380
C -0.383 -1.794 0.367
C -3.114 -0.550 2.298
C 2.448 2.825 -2.082
S 1.422 2.127 -0.898
H 0.065 0.349 0.425
C -1.180 -1.879 1.446
H -1.085 0.156 2.123
H 2.639 -0.282 -3.293
C 2.901 1.904 -2.981
H 3.558 2.150 -3.800
H -1.593 -2.854 1.682
H -3.651 -1.466 2.546
H -3.419 -0.246 1.298
N 0.997 -0.616 -1.158
H -3.423 0.223 3.000
H -0.171 -2.681 -0.216
C 1.594 0.544 -1.617

Frequencies (harmonic, cm-1): 26, 33, 80, 99, 147, 202, 246, 262, 322, 345, 427, 471, 536, 585, 595, 629, 701, 711, 759, 785, 809, 849, 869, 886, 917, 961, 1012, 1035, 1052, 1075, 1097, 1101, 1183, 1206, 1253, 1264, 1296, 1337, 1369, 1393, 1414, 1446, 1475, 1495, 1506, 1515, 1573, 1630, 1686, 3038, 3040, 3058, 3098, 3120, 3124, 3146, 3186, 3220, 3235, 3253
Zero-point energy: 467.6 kJ/mol
Entropy at 298.15 K (vibrations below 60 cm^-1 counted as 60): 442.2 J/(mol K)
Rotational constants (GHz): 2.538, 0.397, 0.352

CC/N=C/C=C/C(F)(F)F, C6H8F3N

18
C6H8F3N
F -0.079 0.521 -3.936
C 0.188 -0.314 0.168
F -0.022 -1.608 -4.266
C -0.510 -0.887 -2.099
H 0.509 2.218 2.973
H -0.253 -1.249 0.533
N 0.764 0.511 0.946
H -0.978 1.273 2.884
H 0.532 0.881 -1.613
C -0.623 -0.637 -3.564
H 0.143 1.024 4.227
H 1.852 0.146 2.655
F -1.907 -0.621 -3.951
C 0.803 0.174 2.358
H -0.955 -1.814 -1.764
C 0.091 -0.042 -1.261
H 0.370 -0.815 2.548
C 0.075 1.238 3.162

Frequencies (harmonic, cm-1): 35, 68, 80, 102, 180, 215, 246, 268, 322, 408, 440, 488, 524, 584, 604, 692, 816, 850, 875, 922, 977, 1008, 1068, 1129, 1135, 1170, 1178, 1218, 1286, 1296, 1312, 1339, 1369, 1402, 1415, 1498, 1499, 1518, 1683, 1724, 2987, 3015, 3048, 3075, 3127, 3137, 3192, 3206
Zero-point energy: 357.2 kJ/mol
Entropy at 298.15 K (vibrations below 60 cm^-1 counted as 60): 427.3 J/(mol K)
Rotational constants (GHz): 4.164, 0.409, 0.407

CC/N=C/C=C\C(F)(F)F, C6H8F3N

18
C6H8F3N
F 2.965 0.032 0.387
C 0.364 1.506 0.666
H -2.439 -2.228 -2.394
F 2.133 -0.235 2.351
H -0.313 2.330 0.489
H -1.132 -1.070 -2.669
C -1.765 -1.219 -0.612
C 2.582 0.691 1.491
H -2.687 -1.416 -0.063
C -2.045 -1.255 -2.105
H -2.771 -0.490 -2.371
H 0.490 -0.683 0.423
H 1.868 2.751 1.465
N -1.312 0.106 -0.227
C 1.563 1.749 1.204
H -1.036 -1.991 -0.338
F 3.680 1.230 2.029
C -0.145 0.194 0.275

Frequencies (harmonic, cm-1): 29, 45, 95, 119, 164, 204, 262, 291, 333, 438, 483, 493, 532, 588, 604, 737, 759, 817, 846, 920, 975, 1005, 1067, 1091, 1129, 1170, 1177, 1222, 1235, 1295, 1299, 1369, 1390, 1414, 1449, 1498, 1500, 1518, 1666, 1707, 2992, 3047, 3065, 3074, 3127, 3136, 3195, 3222
Zero-point energy: 357.6 kJ/mol
Entropy at 298.15 K (vibrations below 60 cm^-1 counted as 60): 423.4 J/(mol K)
Rotational constants (GHz): 3.231, 0.542, 0.521

CC/N=C\C=C/C(F)(F)F, C6H8F3N

18
C6H8F3N
N -1.307 1.027 -0.064
C 0.870 -0.103 0.146
H 2.773 -1.014 0.154
H -2.916 -1.013 2.098
C -2.505 -0.720 1.133
C 2.064 -0.400 -0.380
F 2.561 1.395 -1.835
H -3.324 -0.600 0.427
H 0.649 -0.508 1.123
C -0.157 0.708 -0.520
H -1.862 -1.522 0.771
C -1.725 0.580 1.257
F 1.762 -0.394 -2.722
H -0.894 0.463 1.957
H -2.375 1.357 1.657
F 3.775 -0.380 -1.958
C 2.535 0.061 -1.727
H 0.077 1.065 -1.517

Frequencies (harmonic, cm-1): 23, 46, 50, 120, 208, 226, 282, 298, 312, 440, 489, 521, 552, 623, 627, 737, 759, 820, 838, 880, 947, 997, 1040, 1080, 1123, 1177, 1186, 1202, 1242, 1294, 1302, 1365, 1405, 1413, 1461, 1497, 1508, 1542, 1656, 1695, 3030, 3043, 3090, 3123, 3134, 3150, 3201, 3218
Zero-point energy: 358.7 kJ/mol
Entropy at 298.15 K (vibrations below 60 cm^-1 counted as 60): 423.0 J/(mol K)
Rotational constants (GHz): 3.432, 0.560, 0.546